## Calculated electron affinities of radicals (isolated molecules, 298.15 K, machine-learned potential, ±0.5 kcal/mol)

radical	anion	electron affinity (kcal/mol)
C[CH]C(=O)CCC(=O)SC	C[CH-]C(=O)CCC(=O)SC	42.9
CCC(=O)[CH]CC(=O)SC	CCC(=O)[CH-]CC(=O)SC	46.5
CCC(=O)C[CH]C(=O)SC	CCC(=O)C[CH-]C(=O)SC	53.9